Calculated geometry and vibrations (gas phase, Å, at the energy minimum)

**C=C[C@H]1CC[C@H]2C[C@@H](NN)CS[C@H]21, C10H18N2S**

31
C10H18N2S
C 1.655 0.421 -1.183
H 0.091 -1.188 -3.062
C 1.597 -1.095 -1.506
C 2.306 0.683 0.138
C -0.958 -0.815 0.203
H -0.135 -2.411 -1.815
H 2.238 0.949 -1.939
H 0.129 1.193 1.749
H -1.651 -0.200 -1.728
H -1.563 -1.724 0.172
H 0.064 1.274 -2.346
H 3.702 2.124 -0.503
H -1.302 2.222 1.814
C -0.785 1.465 1.222
H -3.683 -1.072 1.658
H 3.761 1.682 1.291
N -1.959 -0.294 2.372
H 1.946 0.110 0.986
C -0.693 -0.370 -1.232
H -0.025 -1.076 0.711
C 0.169 -1.380 -1.991
S -0.406 2.286 -0.338
H -2.258 0.464 2.972
C 0.170 0.893 -1.328
H 2.350 -1.381 -2.237
H -2.588 0.546 0.526
C 3.310 1.539 0.320
H -2.610 -2.164 2.230
H 1.805 -1.665 -0.600
N -3.013 -1.254 2.402
C -1.664 0.238 1.043

Frequencies (harmonic, cm-1): 36, 67, 98, 123, 180, 197, 211, 233, 305, 329, 335, 345, 351, 385, 405, 458, 473, 525, 623, 651, 714, 758, 781, 835, 844, 863, 883, 898, 923, 933, 938, 953, 986, 1017, 1024, 1031, 1050, 1067, 1077, 1100, 1127, 1154, 1169, 1190, 1209, 1220, 1244, 1258, 1272, 1295, 1295, 1301, 1312, 1322, 1330, 1336, 1347, 1355, 1376, 1394, 1410, 1464, 1475, 1494, 1498, 1510, 1518, 1681, 1690, 2931, 3030, 3039, 3040, 3049, 3052, 3055, 3062, 3078, 3091, 3104, 3110, 3136, 3146, 3235, 3424, 3517, 3571
Zero-point energy: 723.3 kJ/mol
Entropy at 298.15 K (vibrations below 60 cm^-1 counted as 60): 466.6 J/(mol K)
Rotational constants (GHz): 0.981, 0.527, 0.453

**C=C[C@H]1CC[C@H]2C[C@@H](NN)CS[C@@H]21, C10H18N2S**

31
C10H18N2S
H 4.577 2.494 -1.186
S -0.066 2.007 -0.150
C 0.859 -1.916 -0.376
H 1.041 -2.279 0.638
C -2.183 0.354 0.630
C 3.692 1.947 -1.476
H 1.568 0.532 -1.992
H -0.539 -0.589 -1.332
H -0.907 -1.014 1.667
C 0.775 0.423 -0.016
H -2.068 2.482 0.986
C -1.408 1.614 0.998
C 1.928 0.237 -1.002
C 3.150 1.029 -0.677
H -3.943 -1.658 1.586
H -1.886 -1.768 0.412
H -3.761 1.086 1.679
C -0.137 -0.756 -0.326
H 0.487 -2.757 -0.959
C 2.149 -1.299 -0.969
H 3.015 -1.538 -0.351
H 1.155 0.318 1.008
H -4.326 -0.835 0.227
N -4.251 -0.761 1.239
H -1.006 1.512 2.008
H 3.606 0.824 0.287
N -3.268 0.207 1.599
H -2.579 0.483 -0.391
H 2.360 -1.672 -1.970
H 3.257 2.174 -2.440
C -1.290 -0.883 0.650

Frequencies (harmonic, cm-1): 45, 66, 72, 108, 158, 168, 192, 224, 251, 321, 329, 340, 353, 398, 417, 436, 475, 494, 571, 638, 681, 757, 774, 842, 851, 866, 881, 902, 936, 936, 944, 976, 996, 1017, 1032, 1043, 1074, 1079, 1108, 1134, 1146, 1151, 1155, 1191, 1199, 1231, 1249, 1261, 1268, 1276, 1299, 1304, 1306, 1321, 1325, 1330, 1357, 1365, 1374, 1398, 1411, 1468, 1469, 1492, 1497, 1513, 1517, 1681, 1694, 2933, 2991, 3010, 3021, 3036, 3041, 3043, 3061, 3072, 3093, 3096, 3114, 3130, 3145, 3237, 3424, 3517, 3569
Zero-point energy: 721.7 kJ/mol
Entropy at 298.15 K (vibrations below 60 cm^-1 counted as 60): 476.6 J/(mol K)
Rotational constants (GHz): 1.410, 0.416, 0.335

**C=C[C@H]1CC[C@H]2CC[C@H](CCO)OCO[C@@H]21, C13H22O3**

38
C13H22O3
C 1.407 -2.175 0.699
H 0.824 -0.862 -0.917
C -1.080 1.980 -0.488
H -3.745 1.073 -1.210
C 0.990 -3.395 -0.049
H -0.029 -5.240 -0.136
H -2.510 2.170 -2.713
H -1.502 -1.212 -1.200
H -2.454 3.409 0.266
H 1.486 1.643 -0.838
H 3.426 -2.218 1.519
H -2.429 -0.290 0.025
H -0.796 2.669 -1.285
H -0.080 -4.355 1.488
H 3.375 -2.388 -0.221
C 1.358 1.614 0.248
C 3.042 -0.331 0.457
H -0.391 1.607 1.522
H 3.314 -0.080 -0.571
O -1.059 0.715 -1.167
H 2.108 2.287 0.669
C -0.044 2.118 0.623
O -0.587 -0.768 0.587
H 1.311 -3.450 -1.087
O -3.197 2.719 -2.330
C 0.254 -4.383 0.459
C 2.921 -1.866 0.622
H -4.474 2.613 -0.776
H 3.801 0.104 1.106
C 0.765 -0.890 0.177
C 1.646 0.209 0.753
H 1.481 0.194 1.837
H -0.003 3.183 0.861
C -2.478 2.356 -0.018
C -1.456 -0.420 -0.449
C -3.544 2.139 -1.084
H -2.746 1.792 0.880
H 1.097 -2.276 1.742

Frequencies (harmonic, cm-1): 35, 45, 57, 70, 91, 128, 146, 181, 213, 224, 256, 272, 312, 325, 345, 371, 407, 414, 432, 462, 491, 522, 567, 594, 619, 661, 693, 742, 783, 817, 878, 893, 917, 935, 938, 959, 975, 1007, 1018, 1019, 1034, 1043, 1058, 1078, 1092, 1106, 1109, 1120, 1128, 1152, 1162, 1167, 1179, 1202, 1217, 1234, 1245, 1259, 1276, 1293, 1305, 1311, 1317, 1323, 1327, 1333, 1343, 1357, 1373, 1383, 1403, 1406, 1408, 1423, 1426, 1432, 1447, 1467, 1479, 1488, 1494, 1496, 1515, 1515, 1526, 1692, 2997, 3011, 3024, 3030, 3033, 3036, 3038, 3040, 3046, 3056, 3061, 3070, 3081, 3092, 3093, 3096, 3105, 3113, 3124, 3145, 3235, 3831
Zero-point energy: 893.1 kJ/mol
Entropy at 298.15 K (vibrations below 60 cm^-1 counted as 60): 528.5 J/(mol K)
Rotational constants (GHz): 0.963, 0.308, 0.254

**C=C[C@H]1CC[C@@H]2CC[C@H](CCO)OCO[C@H]21, C13H22O3**

38
C13H22O3
H 2.532 0.131 0.827
C -2.503 -1.622 1.719
C 1.760 0.888 0.666
C -1.752 -2.860 -0.388
C -1.374 -0.422 0.019
C -0.303 -0.648 1.100
H -0.608 -2.031 2.756
H -1.251 -0.428 3.046
H -1.912 0.510 0.237
H 2.174 1.836 1.017
H 3.539 1.166 -1.390
C 2.591 1.657 -1.625
H -1.487 -4.034 1.356
H -0.123 1.439 1.556
C 1.493 0.959 -0.830
H 2.860 3.344 -0.296
H 1.382 -0.060 -1.204
H -0.973 -4.805 -0.236
C 2.727 3.151 -1.365
C 0.531 0.565 1.515
H -1.614 -2.837 -1.462
C -1.386 -3.952 0.283
H 2.410 1.513 -2.693
H -1.584 1.494 -1.823
C -2.335 -1.606 0.202
H -2.844 -2.585 2.094
H -3.275 -1.395 -0.312
C -1.129 -1.199 2.285
C -0.667 0.900 -1.811
O 1.637 3.897 -1.873
H 3.616 3.525 -1.872
O -0.896 -0.383 -1.318
O 0.234 1.633 -1.025
H 0.842 3.433 -1.591
H -0.288 0.755 -2.825
H 0.354 -1.438 0.727
H 0.883 0.398 2.536
H -3.260 -0.888 1.996

Frequencies (harmonic, cm-1): 38, 46, 63, 96, 109, 115, 152, 204, 215, 229, 239, 309, 312, 336, 359, 376, 403, 448, 472, 500, 519, 533, 580, 583, 654, 695, 752, 767, 811, 812, 841, 889, 913, 921, 932, 949, 963, 975, 1012, 1015, 1022, 1034, 1043, 1069, 1084, 1099, 1114, 1120, 1126, 1143, 1154, 1168, 1175, 1198, 1206, 1235, 1254, 1267, 1276, 1284, 1295, 1310, 1315, 1320, 1332, 1340, 1357, 1364, 1383, 1383, 1397, 1404, 1407, 1417, 1433, 1446, 1456, 1462, 1474, 1485, 1495, 1496, 1520, 1524, 1526, 1689, 2988, 3009, 3025, 3026, 3029, 3032, 3036, 3045, 3050, 3062, 3064, 3069, 3079, 3083, 3086, 3093, 3094, 3116, 3148, 3167, 3235, 3781
Zero-point energy: 894.5 kJ/mol
Entropy at 298.15 K (vibrations below 60 cm^-1 counted as 60): 519.1 J/(mol K)
Rotational constants (GHz): 1.169, 0.293, 0.274

**C=C[C@H]1CC[C@H]2CO[C@H]2C1, C9H14O**

24
C9H14O
H 2.112 -0.156 1.737
H 2.918 0.676 -0.429
H 1.045 -1.951 0.503
C -2.007 -0.528 0.561
H -0.924 -1.860 -0.658
C 1.329 2.021 0.366
C 1.842 0.726 -0.275
C 1.322 0.065 1.014
C 0.414 -1.125 0.845
C -0.415 0.155 -1.222
H -1.950 0.384 1.148
C 1.078 0.273 -1.510
H 0.649 2.634 -0.227
C -0.745 -0.908 -0.153
H 1.248 0.980 -2.325
H -4.027 -0.895 1.039
C -3.144 -1.220 0.509
H -0.787 1.122 -0.881
H -0.962 -0.079 -2.135
O 0.631 1.282 1.392
H 1.470 -0.692 -1.844
H 2.109 2.652 0.796
H 0.014 -1.424 1.816
H -3.218 -2.133 -0.068

Frequencies (harmonic, cm-1): 55, 91, 156, 249, 279, 315, 331, 351, 377, 495, 529, 666, 692, 764, 810, 816, 866, 867, 928, 930, 956, 978, 1002, 1019, 1026, 1037, 1065, 1084, 1115, 1152, 1159, 1168, 1198, 1226, 1252, 1287, 1301, 1309, 1324, 1333, 1348, 1367, 1374, 1390, 1398, 1406, 1463, 1477, 1494, 1499, 1533, 1691, 3019, 3024, 3030, 3035, 3041, 3046, 3069, 3079, 3083, 3091, 3098, 3138, 3148, 3231
Zero-point energy: 563.0 kJ/mol
Entropy at 298.15 K (vibrations below 60 cm^-1 counted as 60): 390.2 J/(mol K)
Rotational constants (GHz): 2.440, 1.020, 0.925

**C=C[C@H]1CC[C@H]2CO[C@@H]2C1, C9H14O**

24
C9H14O
C 1.406 0.217 1.645
C 0.001 0.646 1.310
C 2.533 0.596 1.045
H -1.977 -0.300 1.301
H -1.081 2.032 0.085
H -1.952 0.120 -1.050
O -1.386 -2.272 -0.717
H 3.490 0.234 1.393
H 1.047 0.473 -1.463
H 0.434 -1.492 -0.117
H -1.986 -1.698 -2.670
C -1.143 -1.600 -1.992
C -0.627 -1.211 -0.083
H -0.341 1.248 2.158
H -0.718 -1.260 2.095
C -0.098 1.554 0.061
H 2.541 1.271 0.201
H -0.228 -1.982 -2.453
C -0.930 -0.602 1.252
H 1.479 -0.464 2.488
H -0.181 1.565 -2.105
C -0.952 -0.284 -1.229
H 0.633 2.357 0.154
C 0.036 0.852 -1.309

Frequencies (harmonic, cm-1): 99, 122, 180, 246, 295, 343, 355, 365, 434, 489, 533, 584, 662, 716, 794, 824, 863, 897, 933, 937, 952, 971, 987, 1023, 1026, 1036, 1063, 1090, 1137, 1155, 1161, 1171, 1196, 1221, 1244, 1275, 1292, 1307, 1322, 1330, 1348, 1355, 1373, 1382, 1425, 1450, 1458, 1495, 1504, 1509, 1523, 1690, 2983, 3015, 3026, 3034, 3036, 3047, 3048, 3082, 3097, 3099, 3125, 3130, 3156, 3241
Zero-point energy: 563.8 kJ/mol
Entropy at 298.15 K (vibrations below 60 cm^-1 counted as 60): 381.2 J/(mol K)
Rotational constants (GHz): 2.327, 1.026, 0.920